## Geometry (calculated, isolated molecules, Å, at the energy minimum)

35
C15H11ClF3N3O2
H -4.84 -0.99 -1.09
O 0.77 2.26 -0.73
O -0.11 0.37 0.16
C 4.39 0.96 0.56
C 3.11 -0.56 1.28
H -1.81 -2.93 -3.44
F 0.48 2.41 2.10
F 1.13 0.86 3.45
F -0.88 0.85 2.67
C -1.25 1.34 -1.64
H 2.60 -2.65 1.53
N 3.13 1.44 0.41
N -1.25 -1.04 -2.79
C 0.89 -1.26 1.61
H -3.28 2.26 -1.28
C -2.95 0.07 -1.46
N 4.43 -0.25 1.09
C -0.07 1.40 -0.71
C -3.39 -2.05 -2.29
H -1.10 2.07 -2.43
C 2.36 -1.67 1.93
H 5.26 1.52 0.24
H 0.54 -1.81 0.74
C 0.88 0.24 1.20
H 0.21 -1.46 2.43
Cl -4.39 -3.45 -2.49
C -2.66 1.45 -0.91
C -2.12 -2.06 -2.88
C -3.86 -0.97 -1.54
C 0.40 1.11 2.36
C 2.30 0.45 0.85
H 2.54 -1.69 3.00
C -1.72 -0.03 -2.08
H -2.59 1.51 0.18
H 2.83 2.29 -0.04
SMILES: O=C(O[C@@]1(C(F)(F)F)CCc2nc[nH]c21)[C@@H]1Cc2cc(Cl)cnc21

26
C10H10BClO4
C -0.50 -2.26 -0.29
C -0.46 -1.53 2.00
H 1.67 3.13 0.31
C -0.03 2.08 -1.38
O 1.44 1.40 1.03
O 1.04 0.05 -2.08
H 0.04 -1.02 2.82
O 1.67 3.78 -0.41
C 1.50 -0.94 0.54
B 0.85 3.42 -1.41
H -2.19 -2.05 3.18
Cl -3.90 -3.46 1.42
H -0.59 1.99 -2.31
H 2.11 -1.00 1.44
C 0.16 -1.61 0.76
H 1.27 5.00 -2.43
H -2.26 -3.34 -0.89
C 1.26 0.51 0.23
C -1.71 -2.10 2.22
H -0.73 2.19 -0.55
C -2.34 -2.75 1.16
H -0.04 -2.31 -1.26
H 2.02 -1.41 -0.30
C -1.75 -2.83 -0.09
C 0.75 0.83 -1.19
O 0.72 4.21 -2.51
SMILES: O=C(CB(O)O)C(=O)Cc1ccc(Cl)cc1

21
C10H8O3
C 0.38 -1.09 0.71
C 0.51 -0.15 -0.27
O -1.30 1.28 0.46
H 1.12 -1.88 0.73
H -2.76 2.71 0.69
H -1.34 -2.32 3.38
C -0.46 1.89 -1.52
O 2.04 0.59 -1.95
C 1.67 -0.28 -1.18
H 0.21 -2.95 2.59
H -1.43 -0.49 1.77
C -0.59 -2.22 2.62
C 2.53 -1.55 -1.26
C -1.99 2.36 0.03
H 3.55 -1.32 -1.60
H 0.16 1.92 -2.39
C -0.36 0.99 -0.50
C -0.64 -1.21 1.73
O 2.13 -2.68 -1.11
C -1.53 2.78 -1.17
H -1.89 3.61 -1.74
SMILES: C=C/C=C(/C(=O)C=O)c1ccco1

21
C10H8O3
C -0.73 0.48 -0.71
C 1.55 0.81 0.25
H 2.25 -1.45 1.57
H 1.94 -3.74 2.36
C 0.36 -1.35 0.50
C -2.07 0.23 -0.73
O 2.71 0.46 0.25
H -3.67 1.22 -1.97
H -2.60 -0.47 -0.10
C -2.63 1.12 -1.69
O 0.27 2.65 1.12
C 1.36 -2.00 1.32
H 0.32 -3.83 1.48
C 0.39 -0.08 0.02
C 1.20 -3.26 1.74
H 2.16 2.93 0.44
H -0.52 -1.94 0.27
C 1.29 2.28 0.61
H -1.52 2.62 -2.92
C -1.60 1.84 -2.19
O -0.43 1.46 -1.61
SMILES: C=C/C=C(\C(=O)C=O)c1ccco1

17
C5H8F2S2
H 0.08 -0.15 3.10
F 0.03 -3.12 -1.56
S 1.17 0.66 -1.23
C 0.09 0.67 2.40
F 1.12 -1.92 -3.03
H 0.35 -1.19 0.07
C 0.28 -1.84 -1.97
H 1.93 -1.51 -0.67
H -1.87 2.48 0.52
H -0.66 -1.40 -2.30
H -1.73 0.16 1.48
S -0.73 1.39 -1.19
C -0.91 1.96 0.53
C -0.90 0.85 1.52
H 0.93 1.35 2.44
C 0.94 -1.09 -0.84
H -0.13 2.69 0.73
SMILES: C=CCSSCC(F)F

30
C12H12F5N
C 0.12 -4.27 -1.26
C 0.24 -1.42 2.01
H 0.44 -2.40 2.42
F 0.14 -5.56 -0.81
C 0.07 0.71 -0.71
H -0.78 -4.14 -1.87
C 0.22 -3.30 -0.15
N -0.86 -1.51 1.07
H 1.48 1.66 -2.01
H 1.10 -3.37 0.48
F 0.89 5.38 -0.82
F 2.67 4.19 -0.59
C -1.64 -0.30 0.87
H -0.40 4.20 0.87
H -1.59 -2.38 -0.65
C 1.44 4.20 -1.12
H -1.68 2.27 1.73
C -0.99 2.13 0.91
F 1.20 -4.17 -2.10
H -0.05 -0.75 2.82
C -0.27 3.22 0.43
F 1.59 4.15 -2.45
H 1.15 -1.03 1.54
C -0.83 0.87 0.35
H 0.21 -0.27 -1.15
H -2.44 -0.54 0.17
C -0.76 -2.40 0.04
C 0.62 3.05 -0.62
H -2.10 -0.02 1.81
C 0.79 1.79 -1.19
SMILES: CN(/C=C/C(F)F)Cc1ccc(C(F)(F)F)cc1